**Geometry, computed (gas phase, Å, at the energy minimum)**

33
C11H20OSi
H -2.694 -0.323 1.733
H -4.156 1.969 -0.694
C -2.068 0.003 -2.259
C 2.128 0.632 1.051
C -3.931 -2.019 -0.919
H 3.836 0.896 2.233
C 5.307 -0.198 -0.030
H -4.537 -2.114 -1.821
H -1.256 -0.724 -2.307
C -0.113 0.173 2.052
H 3.886 1.187 -0.837
H 1.739 0.605 0.040
H -2.634 -0.072 -3.189
H -0.677 0.028 2.967
H 6.029 -0.053 -0.831
H -3.155 -2.785 -0.952
H 5.863 -0.356 0.901
C -0.873 0.078 0.820
H -4.573 -2.232 -0.063
H -0.334 0.225 -0.110
C 1.211 0.419 2.154
C 3.439 0.870 1.222
C 4.416 1.034 0.103
H 5.052 1.905 0.279
C -4.559 0.958 -0.760
O 4.567 -1.353 -0.374
H -5.173 0.897 -1.660
C -2.195 -0.181 0.774
H -1.628 1.001 -2.219
H 1.647 0.462 3.145
H -5.213 0.804 0.100
Si -3.186 -0.310 -0.796
H 3.837 -1.426 0.248
SMILES: C[Si](C)(C)/C=C/C=C\C=C\CCO